Calculated enthalpies of isomers (gas phase, 298.15 K)

C7H14FNSi (±0.5 kcal/mol)

isomer,enthalpy above the lowest of these (kcal/mol)
C[Si](C)(C)[C@@H](F)CCC#N,0.0
C[Si](C)(C)/C=C/C=N/CF,14.6

C14H16O (±0.2 kcal/mol)

isomer,enthalpy above the lowest of these (kcal/mol)
C=C[C@@H](C=O)C[C@H](C=C)c1ccccc1,0.0
C=C[C@@H](C=O)C[C@@H](C=C)c1ccccc1,0.6

C10H7NO5 (±0.7 kcal/mol)

isomer,enthalpy above the lowest of these (kcal/mol)
O=C1C[C@@H](c2ccc([N+](=O)[O-])cc2)C(=O)O1,0.0
CC(=O)Oc1cc2ccc([N+](=O)[O-])cc2o1,14.7
COC(=O)c1cc2ccc([N+](=O)[O-])cc2o1,17.1
COC(=O)c1ccc2cc([N+](=O)[O-])oc2c1,20.9
CC(=O)Oc1ccc2cc([N+](=O)[O-])oc2c1,21.8
O=CC(=O)CC(=O)c1ccc([N+](=O)[O-])cc1,30.7
CC(=O)C(=O)C(=O)c1ccc([N+](=O)[O-])cc1,30.9